**Calculated geometry (isolated molecules, Å, at the energy minimum)**

34
C11H16N6O
H 2.138 -2.175 0.793
H -0.816 -2.812 0.521
C 1.231 -2.450 -1.768
N -2.328 1.865 0.140
O -2.400 0.449 -1.614
H 3.273 -1.701 -1.655
C -0.979 3.901 3.265
H 0.052 1.172 0.223
C -2.312 4.017 2.854
H 1.120 -4.286 -0.917
N -2.769 3.346 1.821
H 2.193 0.821 -1.677
C 0.293 -0.221 -1.406
C -1.854 2.559 1.214
H 0.999 -2.957 -2.702
C 0.014 -2.133 0.327
N -0.135 3.108 2.627
N 1.679 -3.451 -0.791
C 1.804 -0.108 -1.264
C -1.714 0.951 -0.743
H -0.585 4.445 4.110
N -0.407 0.713 -0.552
H -0.097 -1.284 1.003
C 1.346 -2.873 0.514
H 2.379 -1.139 -3.063
H -3.304 2.007 -0.065
H -3.007 4.662 3.375
C 2.300 -1.355 -1.996
H 1.310 -3.649 1.275
H -0.936 -1.989 -1.629
C 0.002 -1.709 -1.155
H 0.010 0.000 -2.438
N -0.576 2.419 1.578
H 2.074 -0.142 -0.205
SMILES: O=C(Nc1nccnn1)N[C@H]1CC[C@H]2NCC[C@H]21

34
C11H16N6O
H -1.440 4.625 0.858
C 0.252 0.902 -0.661
N -0.153 -3.161 -0.762
N 0.487 -0.514 -0.471
H -2.651 2.012 -0.753
C -0.364 3.404 2.149
H 0.224 4.298 2.364
C 0.549 2.237 1.686
C 0.816 -5.615 -0.279
H -1.945 3.062 -1.984
H -1.122 1.106 0.953
C -0.871 1.147 -1.711
H 2.611 -2.579 0.764
N 1.532 -4.598 0.142
H 0.021 3.437 -0.576
H -1.494 0.257 -1.805
C 1.595 -0.935 0.158
N -0.863 -4.206 -1.179
N -1.344 3.638 1.045
H 0.762 1.535 2.487
H -0.908 3.141 3.055
C 1.003 -3.386 -0.132
C -0.822 2.909 -0.097
O 2.466 -0.213 0.609
H -0.443 1.339 -2.693
H -0.997 -6.243 -1.309
C -0.267 1.659 0.547
C -1.713 2.351 -1.193
H -0.173 -1.211 -0.790
N 1.755 -2.331 0.296
H 1.191 1.352 -0.988
H 1.501 2.608 1.306
C -0.396 -5.421 -0.953
H 1.199 -6.608 -0.084
SMILES: O=C(Nc1nccnn1)N[C@H]1CC[C@H]2NCC[C@@H]21